Bond strengths, calculated (gas phase, 298.15 K, some bonds left out, ±0.7 kcal/mol)

COC(=O)ON=Cc1cc(S)c(C(C)=O)cn1

bond	radicals formed	bond dissociation enthalpy (kcal/mol)
N-O	COC([O])=O + CC(=O)c1cnc(C=[N])cc1S	52.3
C-O	CO[C]=O + CC(=O)c1cnc(C=N[O])cc1S	73.5
S-H	COC(=O)ON=Cc1cc([S])c(C(C)=O)cn1 + [H]	82.4
C-C	COC(=O)ON=Cc1cc(S)c([C]=O)cn1 + [CH3]	84.8
C-S	COC(=O)ON=Cc1c[c]c(C(C)=O)cn1 + [SH]	87.6
C-O	[CH3] + CC(=O)c1cnc(C=NOC([O])=O)cc1S	87.6
C-H	[CH2]C(=O)c1cnc(C=NOC(=O)OC)cc1S + [H]	96.6
C-C	COC(=O)ON=Cc1cc(S)[c]cn1 + C[C]=O	98.2
C-H	[CH2]OC(=O)ON=Cc1cc(S)c(C(C)=O)cn1 + [H]	100.1
C-O	C[O] + CC(=O)c1cnc(C=NO[C]=O)cc1S	100.7
C-H	COC(=O)ON=Cc1cc(S)c(C(C)=O)[c]n1 + [H]	105.3
C-H	COC(=O)ON=[C]c1cc(S)c(C(C)=O)cn1 + [H]	106.3
C-C	[CH]=NOC(=O)OC + CC(=O)c1cn[c]cc1S	109.1
C-H	COC(=O)ON=Cc1[c]c(S)c(C(C)=O)cn1 + [H]	115.4

COC(=O)ON=Cn1nnc([N+](=O)[O-])c1B(O)OC(C)=O

bond	radicals formed	bond dissociation enthalpy (kcal/mol)
N-O	COC([O])=O + CC(=O)OB(O)c1c([N+](=O)[O-])nnn1C=[N]	55.6
C-O	CO[C]=O + CC(=O)OB(O)c1c([N+](=O)[O-])nnn1C=N[O]	79.6
C-O	[CH3] + CC(=O)OB(O)c1c([N+](=O)[O-])nnn1C=NOC([O])=O	90.2
C-C	COC(=O)ON=Cn1nnc([N+](=O)[O-])c1B(O)O[C]=O + [CH3]	98.4
C-H	[CH2]C(=O)OB(O)c1c([N+](=O)[O-])nnn1C=NOC(=O)OC + [H]	99.9
C-H	[CH2]OC(=O)ON=Cn1nnc([N+](=O)[O-])c1B(O)OC(C)=O + [H]	100.9
C-O	C[O] + CC(=O)OB(O)c1c([N+](=O)[O-])nnn1C=NO[C]=O	103.1
C-O	COC(=O)ON=Cn1nnc([N+](=O)[O-])c1B([O])O + C[C]=O	107.6
C-N	[CH]=NOC(=O)OC + CC(=O)OB(O)C1=C([N+](=O)[O-])N=N[N]1	109.4
C-H	COC(=O)ON=[C]n1nnc([N+](=O)[O-])c1B(O)OC(C)=O + [H]	111.9
O-H	COC(=O)ON=Cn1nnc([N+](=O)[O-])c1B([O])OC(C)=O + [H]	118.5
C-B	COC(=O)ON=Cn1[c]c([N+](=O)[O-])nn1 + CC(=O)O[B]O	137.6